Geometry, calculated (isolated molecules, Å, at the energy minimum):

28
C11H8F2N4O3
C -1.009 1.003 2.962
N 1.723 2.595 -4.061
C 1.135 -1.854 1.453
C 0.444 -2.054 0.270
H 1.481 3.075 -5.835
H 0.769 -2.809 -0.429
H 1.692 1.826 -2.178
C 0.712 -0.881 2.364
H -0.897 1.976 4.711
C -1.095 -0.307 0.897
F -1.305 -2.751 -1.720
C -0.980 -0.580 -2.428
O 1.046 2.429 -5.274
C -0.676 -1.277 -0.001
C -0.418 -0.090 2.095
H -1.961 0.306 0.696
O -1.957 1.643 2.544
H 0.320 0.757 4.557
C 1.271 1.816 -3.170
H -1.505 -0.665 -3.374
C 1.492 -0.752 3.560
N 2.122 -0.653 4.527
N -0.013 0.221 -2.233
N -0.477 1.235 4.181
F -2.750 -1.241 -1.106
O 0.252 0.942 -3.399
H 2.007 -2.447 1.686
C -1.421 -1.461 -1.294
SMILES: N#Cc1ccc(C(F)(F)/C=N/O/C=N\O)cc1C(N)=O

28
C11H8F2N4O3
C 2.081 1.448 -0.009
C -0.272 0.950 -0.085
N 4.337 1.982 1.148
F -2.537 0.734 -1.628
C 3.296 1.767 0.688
N -1.579 -2.098 -1.609
C -1.403 0.319 -2.238
O -1.095 -3.241 2.627
H 3.113 1.369 -1.883
H -0.779 -2.857 3.447
O -1.669 -1.549 -0.321
C 0.754 1.527 2.131
C 1.030 0.900 -2.112
H -1.645 -3.546 0.294
C -1.477 -1.178 -2.482
H -0.189 0.847 3.773
O 1.403 2.396 2.677
H -0.487 -0.124 2.370
N -0.135 0.730 2.777
C -0.187 0.750 -1.458
C -1.487 -2.521 0.606
C 2.160 1.250 -1.388
N -1.161 -2.135 1.767
C 0.855 1.292 0.652
H 1.096 0.757 -3.181
H -1.224 0.850 0.412
H -1.417 -1.517 -3.507
F -1.381 0.898 -3.469
SMILES: N#Cc1ccc(C(F)(F)/C=N\O/C=N/O)cc1C(N)=O

28
C11H8F2N4O3
N -0.315 -2.570 -2.021
H -2.182 -0.166 -0.014
N 0.856 2.307 3.950
C 0.643 1.910 2.883
H -1.023 -4.459 -0.819
F -2.014 -0.178 -2.457
C 1.286 1.538 0.501
C 0.370 1.428 1.560
H -3.513 -2.746 1.599
H 0.702 -1.501 -3.362
C -1.231 0.323 0.125
O -1.290 -2.404 -1.028
O -2.917 -2.490 0.892
O 3.398 2.025 -0.435
H 2.531 2.884 2.486
C 0.908 1.032 -0.740
H -1.557 0.745 2.200
N -2.352 -3.724 0.535
H 1.618 1.125 -1.550
N 3.076 2.794 1.650
H 4.011 3.158 1.634
C -0.876 0.823 1.365
C -0.332 0.438 -0.930
C 2.676 2.138 0.540
C -0.053 -1.461 -2.589
C -0.673 -0.110 -2.293
F -0.204 0.737 -3.249
C -1.543 -3.598 -0.432
SMILES: N#Cc1ccc(C(F)(F)/C=N\O/C=N\O)cc1C(N)=O

22
C10H6N4OS
N 3.056 -4.244 0.269
C -1.286 1.060 0.968
S -0.624 2.716 -3.544
C -0.691 -1.208 0.016
C 1.415 -2.254 0.528
C 0.184 -2.276 -0.127
C -0.844 2.234 -1.264
H -0.081 -3.125 -0.741
H -2.267 0.810 0.569
H -1.373 1.346 2.014
H 1.158 0.749 2.072
O -0.138 3.156 0.783
H 2.725 -1.151 1.826
C 0.887 -0.101 1.460
N -0.189 3.079 -2.041
N -1.654 1.477 -3.166
C 2.323 -3.355 0.385
C -0.713 2.250 0.232
N -1.667 1.331 -1.879
H -1.640 -1.216 -0.500
C -0.351 -0.117 0.815
C 1.769 -1.161 1.323
SMILES: N#Cc1ccc(CC(=O)c2nnsn2)cc1

36
C16H15N3O2
H -2.774 -1.093 2.795
C -0.744 1.631 -3.219
C -1.158 -2.486 2.699
H 2.200 1.427 -2.387
N 0.858 -3.937 2.474
N -2.564 3.046 -0.466
C -0.220 0.527 -1.398
H -0.146 2.202 -3.928
H -1.522 0.750 1.736
H 2.049 0.763 1.203
C 0.870 -1.637 1.667
C 0.793 2.792 -1.462
N -2.724 -4.238 3.781
H 1.666 -0.434 -0.934
H -0.996 0.026 -0.824
O 1.875 -4.127 1.824
H -0.961 -0.592 -3.182
C -1.041 -0.208 1.886
H 0.721 3.322 -0.513
C -1.750 -1.239 2.485
C -1.963 -3.505 3.306
O 0.378 -4.719 3.277
H -1.788 1.683 -3.514
H 0.992 3.533 -2.234
H 1.887 -1.829 1.359
C 0.277 -0.391 1.470
C -0.520 2.034 -1.736
C 0.163 -2.657 2.277
H 0.553 1.660 0.998
C 1.866 1.698 -1.385
H 2.744 2.017 -0.824
C -1.660 2.619 -1.051
C -0.264 0.195 -2.908
C 1.041 0.707 0.787
H 0.713 -0.046 -3.324
C 1.149 0.508 -0.733
SMILES: N#Cc1ccc(C[C@@H]2CC[C@@]3(C#N)CC[C@@H]23)cc1[N+](=O)[O-]

36
C16H15N3O2
H 1.750 2.915 -1.069
H 2.246 1.439 1.127
N -1.179 -4.124 4.468
H -2.096 -0.531 -0.864
C -0.918 -3.161 3.881
H -0.791 -1.464 -1.646
C -0.716 0.000 1.843
N -2.709 -1.112 2.694
C 0.662 0.116 1.676
C -0.435 -2.028 3.148
H 2.747 1.744 -1.914
C 0.946 -1.909 2.972
C 0.942 -0.333 -3.222
C -0.184 0.625 -1.255
C 1.728 1.965 -1.603
C 1.223 1.216 0.822
H -1.394 0.723 1.415
C -1.247 -1.052 2.566
C 1.196 0.825 -0.654
C -1.425 0.221 -2.915
H 1.588 -2.661 3.407
H -0.766 1.523 -1.011
H 1.341 2.215 -3.777
H 0.072 2.883 -2.741
C 0.046 0.732 -2.757
C 1.482 -0.854 2.250
H 0.635 2.127 0.960
H -1.642 -0.399 -3.780
C -1.237 -0.478 -1.528
N 1.664 -1.153 -3.605
O -3.365 -0.484 1.875
H 2.555 -0.785 2.130
H -2.131 1.046 -2.849
O -3.167 -1.776 3.607
C 0.783 2.066 -2.855
H 1.797 -0.076 -0.794
SMILES: N#Cc1ccc(C[C@@H]2CC[C@]3(C#N)CC[C@@H]23)cc1[N+](=O)[O-]